Relaxed molecules: calculated positions (Å); atoms in the order of the SMILES, hydrogens last

**N#CC[C@H]1C=C(c2cccs2)C1**

atom	x (Å)	y (Å)	z (Å)
N1	-0.005	1.496	4.682
C2	-0.569	0.925	3.850
C3	-1.238	0.189	2.776
C4	-0.234	-0.574	1.917
C5	-0.785	-1.172	0.642
C6	-0.009	-0.413	-0.159
C7	0.193	-0.281	-1.580
C8	1.061	0.571	-2.215
C9	1.020	0.450	-3.628
C10	0.121	-0.491	-4.042
S11	-0.678	-1.234	-2.723
C12	0.661	0.310	0.992
H13	-1.963	-0.493	3.220
H14	-1.788	0.899	2.158
H15	0.337	-1.265	2.539
H16	-1.522	-1.940	0.456
H17	1.703	1.254	-1.679
H18	1.626	1.031	-4.306
H19	-0.115	-0.786	-5.051
H20	0.454	1.380	1.059
H21	1.732	0.144	1.093

**C#CC/C=C\OCC(=C)C(F)F**

atom	x (Å)	y (Å)	z (Å)
C1	0.361	1.497	-3.679
C2	-0.413	1.672	-2.771
C3	-1.333	1.883	-1.650
C4	-0.596	2.181	-0.375
C5	-0.543	1.339	0.654
O6	-1.217	0.152	0.650
C7	-0.694	-0.816	1.537
C8	0.534	-1.492	0.990
C9	1.008	-1.311	-0.240
C10	1.236	-2.416	1.928
F11	1.697	-1.728	3.012
F12	0.368	-3.348	2.414
H13	1.035	1.347	-4.484
H14	-1.946	0.992	-1.518
H15	-2.006	2.704	-1.898
H16	-0.061	3.115	-0.292
H17	0.015	1.557	1.557
H18	-1.482	-1.550	1.692
H19	-0.466	-0.363	2.505
H20	1.894	-1.836	-0.569
H21	0.532	-0.638	-0.938
H22	2.076	-2.935	1.472

**C[C@H](CCCO)OC(=O)CN(C)C**

atom	x (Å)	y (Å)	z (Å)
C1	-1.278	-1.781	1.332
C2	-1.591	-0.299	1.314
C3	-2.729	0.090	0.388
C4	-2.670	-0.403	-1.059
C5	-1.558	0.154	-1.945
O6	-0.323	-0.524	-1.817
O7	-0.430	0.430	0.849
C8	0.593	0.574	1.692
O9	0.582	0.260	2.855
C10	1.771	1.207	0.981
N11	1.988	0.606	-0.323
C12	2.492	-0.753	-0.182
C13	2.901	1.409	-1.120
H14	-2.174	-2.343	1.598
H15	-0.938	-2.105	0.350
H16	-0.509	-1.995	2.071
H17	-1.810	0.049	2.324
H18	-3.647	-0.290	0.844
H19	-2.808	1.180	0.394
H20	-2.619	-1.493	-1.095
H21	-3.621	-0.127	-1.524
H22	-1.433	1.225	-1.755
H23	-1.867	0.041	-2.985
H24	0.251	-0.021	-1.220
H25	2.642	1.124	1.643
H26	1.544	2.266	0.847
H27	2.588	-1.203	-1.167
H28	1.787	-1.351	0.395
H29	3.467	-0.779	0.323
H30	3.894	1.496	-0.657
H31	3.016	0.951	-2.100
H32	2.490	2.408	-1.252

**COC[C@H](C=O)OC(C)=O**

atom	x (Å)	y (Å)	z (Å)
C1	1.167	-3.290	-0.540
O2	0.303	-2.202	-0.793
C3	0.534	-1.141	0.099
C4	-0.420	-0.022	-0.277
C5	-0.140	0.462	-1.689
O6	0.349	1.534	-1.934
O7	-0.203	1.013	0.666
C8	-1.121	2.009	0.633
C9	-0.731	3.120	1.556
O10	-2.106	1.967	-0.054
H11	1.026	-3.673	0.474
H12	2.213	-2.997	-0.666
H13	0.922	-4.068	-1.255
H14	0.347	-1.444	1.135
H15	1.568	-0.784	0.029
H16	-1.449	-0.380	-0.233
H17	-0.394	-0.259	-2.480
H18	-0.563	2.730	2.557
H19	-1.511	3.872	1.568
H20	0.203	3.555	1.205

**CP(C)C/C(O)=C/c1ccc([N+](=O)[O-])cc1**

atom	x (Å)	y (Å)	z (Å)
C1	4.237	2.726	0.185
P2	3.251	1.352	-0.519
C3	3.446	0.086	0.788
C4	1.556	1.971	-0.086
C5	0.499	0.999	-0.505
O6	0.542	0.617	-1.810
C7	-0.440	0.534	0.336
C8	-1.516	-0.418	0.083
C9	-2.340	-0.767	1.166
C10	-3.382	-1.666	1.026
C11	-3.608	-2.226	-0.221
N12	-4.706	-3.180	-0.384
O13	-5.381	-3.443	0.602
O14	-4.885	-3.659	-1.495
C15	-2.823	-1.906	-1.319
C16	-1.782	-1.003	-1.166
H17	5.293	2.463	0.152
H18	3.956	2.934	1.218
H19	4.094	3.624	-0.413
H20	3.273	0.503	1.782
H21	4.450	-0.332	0.745
H22	2.735	-0.722	0.615
H23	1.477	2.179	0.981
H24	1.420	2.911	-0.631
H25	1.400	0.865	-2.174
H26	-0.392	0.925	1.344
H27	-2.153	-0.320	2.133
H28	-4.016	-1.936	1.856
H29	-3.034	-2.361	-2.273
H30	-1.173	-0.749	-2.016

**C#CCC[C@H](C=O)C1CC1**

atom	x (Å)	y (Å)	z (Å)
C1	0.045	-2.309	2.569
C2	0.697	-2.131	1.571
C3	1.470	-1.870	0.356
C4	1.321	-0.424	-0.124
C5	-0.110	-0.052	-0.480
C6	-0.595	-0.740	-1.733
O7	0.093	-1.417	-2.460
C8	-0.290	1.438	-0.669
C9	-0.549	2.297	0.534
C10	-1.646	2.055	-0.466
H11	-0.518	-2.484	3.452
H12	1.152	-2.554	-0.431
H13	2.521	-2.082	0.555
H14	1.671	0.253	0.656
H15	1.956	-0.282	-1.000
H16	-0.783	-0.362	0.328
H17	-1.656	-0.555	-1.983
H18	0.325	1.873	-1.447
H19	-0.100	3.277	0.566
H20	-0.620	1.796	1.488
H21	-1.936	2.871	-1.109
H22	-2.452	1.400	-0.172

**C=C(C)[C@H]1C=CC1**

atom	x (Å)	y (Å)	z (Å)
C1	0.262	2.018	1.082
C2	-0.147	0.850	0.580
C3	-1.594	0.450	0.577
C4	0.834	-0.121	-0.006
C5	0.619	-1.602	0.268
C6	0.447	-1.925	-1.021
C7	0.624	-0.508	-1.517
H8	1.311	2.282	1.095
H9	-0.439	2.732	1.490
H10	-1.765	-0.376	1.269
H11	-1.909	0.104	-0.408
H12	-2.228	1.283	0.871
H13	1.850	0.219	0.193
H14	0.620	-2.172	1.186
H15	0.270	-2.858	-1.535
H16	1.496	-0.327	-2.144
H17	-0.249	-0.050	-1.982

**FC(F)(F)C1=NNCC1**

atom	x (Å)	y (Å)	z (Å)
F1	-1.763	0.844	-2.231
C2	-1.690	0.057	-1.170
F3	-1.854	-1.209	-1.584
F4	-2.735	0.336	-0.375
C5	-0.411	0.200	-0.419
N6	0.469	1.064	-0.758
N7	1.472	1.048	0.196
C8	1.411	-0.235	0.917
C9	-0.084	-0.543	0.848
H10	2.354	1.276	-0.235
H11	1.981	-1.008	0.394
H12	1.789	-0.124	1.929
H13	-0.630	-0.101	1.685
H14	-0.312	-1.603	0.804